Calculated conformers of CC(=O)NCC(C)(C)NC(C)=O (gas phase, atoms numbered as in the SMILES, hydrogens last, ±0.4 kJ/mol):

| conformer | shape | energy above the lowest (kJ/mol) |
| --- | --- | --- |
| 1 | C1-C2-N4-C5 -176°; C2-N4-C5-C6 -90°; N4-C5-C6-C7 -177°; C5-C6-N9-C10 179°; C6-N9-C10-C11 -179°; hydrogen bond N9-H···O3 1.98 Å | 0.0 |
| 2 | C1-C2-N4-C5 -176°; C2-N4-C5-C6 -89°; N4-C5-C6-C7 -177°; C5-C6-N9-C10 180°; C6-N9-C10-C11 -179°; hydrogen bond N9-H···O3 1.98 Å | 1.3 |
| 3 | C1-C2-N4-C5 -175°; C2-N4-C5-C6 100°; N4-C5-C6-C7 -155°; C5-C6-N9-C10 -55°; C6-N9-C10-C11 -174°; hydrogen bond N4-H···O12 1.99 Å | 3.3 |
| 4 | C1-C2-N4-C5 -174°; C2-N4-C5-C6 -99°; N4-C5-C6-C7 76°; C5-C6-N9-C10 -42°; C6-N9-C10-C11 -176° | 7.0 |
| 5 | C1-C2-N4-C5 -174°; C2-N4-C5-C6 -100°; N4-C5-C6-C7 64°; C5-C6-N9-C10 62°; C6-N9-C10-C11 -178° | 12.6 |